# Conformers of O=C(Oc1ccccc1)[C@H]1CC[C@H](/C=N/[C@H]2CCSCN2)CN1, computed (gas phase, atoms numbered as in the SMILES, hydrogens last, machine-learned potential, ±0.1 kcal/mol)

{"conformer": "1", "shape": "O1-C2-O3-C4 0°; C2-O3-C4-C5 -116°; O1-C2-C10-C11 -139°; C12-C13-C14-N15 -123°; C14-N15-C16-C17 115°; C2 on C10 equatorial; C14 on C13 equatorial; N15 on C16 equatorial", "energy_above_the_lowest_kcal_per_mol": 0.00}
{"conformer": "2", "shape": "O1-C2-O3-C4 -1°; C2-O3-C4-C5 121°; O1-C2-C10-C11 -141°; C12-C13-C14-N15 -123°; C14-N15-C16-C17 115°; C2 on C10 equatorial; C14 on C13 equatorial; N15 on C16 equatorial", "energy_above_the_lowest_kcal_per_mol": 0.12}
{"conformer": "3", "shape": "O1-C2-O3-C4 -1°; C2-O3-C4-C5 -125°; O1-C2-C10-C11 -145°; C12-C13-C14-N15 -6°; C14-N15-C16-C17 113°; C2 on C10 equatorial; C14 on C13 equatorial; N15 on C16 equatorial", "energy_above_the_lowest_kcal_per_mol": 0.21}
{"conformer": "4", "shape": "O1-C2-O3-C4 -2°; C2-O3-C4-C5 -63°; O1-C2-C10-C11 13°; C12-C13-C14-N15 126°; C14-N15-C16-C17 119°; C2 on C10 equatorial; C14 on C13 equatorial; N15 on C16 equatorial", "energy_above_the_lowest_kcal_per_mol": 0.87}